Bonds broken and formed (calculated, isolated molecules, 298.15 K, bond dissociation enthalpies in kJ/mol, machine-learned potential, ±2 kJ/mol):

CC(C)(C)CS(=O)(=O)NCN + Br (hydrogen bromide) -> NCNS(=O)(=O)CBr + CC(C)C (isobutane)
Broken: C-C in CC(C)(C)CS(=O)(=O)NCN 376.1, Br-H in Br (hydrogen bromide) 364.7
Formed: C-Br in NCNS(=O)(=O)CBr 288.9, C-H in CC(C)C (isobutane) 404.9
ΔH = 740.8 - 693.8 = 47.0 kJ/mol